Computed bond lengths and angles (isolated molecules, atoms numbered as in the SMILES, hydrogens last)

C[C@@H](c1ccccc1)c1nn[nH]c1N(C)c1csnn1

bond,length (Å)
C1-C2,1.528
C2-C3,1.515
C3:C4,1.397
C4:C5,1.389
C5:C6,1.393
C6:C7,1.389
C7:C8,1.393
C2-C9,1.501
C9:N10,1.362
N10:N11,1.307
N11:N12,1.335
N12:C13,1.355
C13-N14,1.396
N14-C15,1.467
N14-C16,1.386
C16:C17,1.378
C17:S18,1.684
S18:N19,1.668
N19:N20,1.292
C8:C3,1.392
C13:C9,1.380
N20:C16,1.365

angle,value (degrees)
C1-C2-C3,111.9
C1-C2-C9,111.6
C3-C2-C9,110.4
C2-C3-C4,120.3
C2-C3-C8,120.9
C4-C3-C8,118.8
C3-C4-C5,120.6
C4-C5-C6,120.1
C5-C6-C7,119.7
C6-C7-C8,120.0
C7-C8-C3,120.8
C2-C9-N10,123.4
C2-C9-C13,128.8
N10-C9-C13,107.8

C[C@@H](c1ccccc1)c1oncc1C=O

bond,length (Å)
C1-C2,1.528
C2-C3,1.519
C3:C4,1.396
C4:C5,1.389
C5:C6,1.392
C6:C7,1.389
C7:C8,1.392
C2-C9,1.492
C9:O10,1.333
O10:N11,1.407
N11:C12,1.303
C12:C13,1.422
C13-C14,1.457
C14=O15,1.214
C8:C3,1.392
C13:C9,1.371

angle,value (degrees)
C1-C2-C3,112.5
C1-C2-C9,112.1
C3-C2-C9,109.1
C2-C3-C4,120.8
C2-C3-C8,119.9
C4-C3-C8,119.2
C3-C4-C5,120.3
C4-C5-C6,120.2
C5-C6-C7,119.7
C6-C7-C8,120.1
C7-C8-C3,120.4
C2-C9-O10,118.3
C2-C9-C13,132.2
O10-C9-C13,109.5

C[C@@H](c1ccccc1)n1cc2nccc(/C(=N/O)C(F)(F)F)c2c1

bond,length (Å)
C1-C2,1.523
C2-C3,1.516
C3:C4,1.392
C4:C5,1.392
C5:C6,1.390
C6:C7,1.391
C7:C8,1.389
C2-N9,1.460
N9:C10,1.363
C10:C11,1.387
C11:N12,1.362
N12:C13,1.310
C13:C14,1.427
C14:C15,1.370
C15-C16,1.477
C16=N17,1.280
N17-O18,1.385
C16-C19,1.522
C19-F20,1.334
C19-F21,1.329
C19-F22,1.337
C15:C23,1.419
C23:C24,1.388
C8:C3,1.394
C24:N9,1.366
C23:C11,1.437

angle,value (degrees)
C1-C2-C3,111.2
C1-C2-N9,111.5
C3-C2-N9,111.4
C2-C3-C4,121.9
C2-C3-C8,118.8
C4-C3-C8,119.3
C3-C4-C5,120.2
C4-C5-C6,120.4
C5-C6-C7,119.7
C6-C7-C8,120.0
C7-C8-C3,120.6
C2-N9-C10,122.5
C2-N9-C24,125.8
C10-N9-C24,111.3

C[C@@H](c1ccccc1)n1cc2nccc(/C(=N\O)C(F)(F)F)c2c1

bond,length (Å)
C1-C2,1.523
C2-C3,1.516
C3:C4,1.392
C4:C5,1.392
C5:C6,1.390
C6:C7,1.391
C7:C8,1.389
C2-N9,1.460
N9:C10,1.364
C10:C11,1.387
C11:N12,1.362
N12:C13,1.310
C13:C14,1.428
C14:C15,1.371
C15-C16,1.479
C16=N17,1.277
N17-O18,1.385
C16-C19,1.512
C19-F20,1.324
C19-F21,1.337
C19-F22,1.340
C15:C23,1.417
C23:C24,1.386
C8:C3,1.394
C24:N9,1.366
C23:C11,1.436

angle,value (degrees)
C1-C2-C3,111.2
C1-C2-N9,111.6
C3-C2-N9,111.3
C2-C3-C4,121.9
C2-C3-C8,118.8
C4-C3-C8,119.3
C3-C4-C5,120.1
C4-C5-C6,120.4
C5-C6-C7,119.7
C6-C7-C8,119.9
C7-C8-C3,120.6
C2-N9-C10,122.3
C2-N9-C24,125.9
C10-N9-C24,111.3

C[C@@H](c1ccccc1C#Cc1cc[nH]n1)C(C)(C)C

bond,length (Å)
C1-C2,1.530
C2-C3,1.514
C3:C4,1.396
C4:C5,1.389
C5:C6,1.391
C6:C7,1.385
C7:C8,1.402
C8-C9,1.429
C9#C10,1.211
C10-C11,1.420
C11:C12,1.416
C12:C13,1.373
C13:N14,1.352
N14:N15,1.339
C2-C16,1.559
C16-C17,1.529
C16-C18,1.530
C16-C19,1.528
C8:C3,1.408
N15:C11,1.337

angle,value (degrees)
C1-C2-C3,110.6
C1-C2-C16,113.7
C3-C2-C16,113.3
C2-C3-C4,121.3
C2-C3-C8,121.1
C4-C3-C8,117.7
C3-C4-C5,121.8
C4-C5-C6,120.0
C5-C6-C7,119.5
C6-C7-C8,120.6
C7-C8-C9,118.2
C7-C8-C3,120.4
C9-C8-C3,121.4
C8-C9-C10,178.0

C[C@@H](c1ccccc1N)N(C(=O)c1ncc[nH]1)C(F)F

bond,length (Å)
C1-C2,1.525
C2-C3,1.518
C3:C4,1.395
C4:C5,1.388
C5:C6,1.391
C6:C7,1.385
C7:C8,1.399
C8-N9,1.401
C2-N10,1.494
N10-C11,1.363
C11=O12,1.228
C11-C13,1.488
C13:N14,1.321
N14:C15,1.368
C15:C16,1.372
C16:N17,1.362
N10-C18,1.422
C18-F19,1.360
C18-F20,1.356
C8:C3,1.405
N17:C13,1.357

angle,value (degrees)
C1-C2-C3,111.4
C1-C2-N10,113.6
C3-C2-N10,111.9
C2-C3-C4,120.4
C2-C3-C8,120.6
C4-C3-C8,118.8
C3-C4-C5,121.8
C4-C5-C6,119.1
C5-C6-C7,119.9
C6-C7-C8,121.2
C7-C8-N9,119.9
C7-C8-C3,119.1
N9-C8-C3,121.0
C2-N10-C11,115.6